**Geometry (computed, gas phase, Å, at the energy minimum)**

**CC(=O)N[C@@H]1C[C@H](C(F)(F)F)CO1, C7H10F3NO2**

Rotational constants (GHz): 1.273, 0.523, 0.461

23
C7H10F3NO2
C -0.7462 0.4921 -1.9124
C -0.5497 -1.3372 -0.3307
C -1.2986 -0.1203 0.2119
H 0.1183 1.7535 3.8347
O -1.7589 0.5818 -0.9151
H 0.2899 -1.5990 0.3053
O -0.1636 -0.7279 2.6356
F 1.9950 -0.1495 -1.0601
H -1.2207 0.6466 -2.8760
C 0.7420 1.4597 2.9924
H 0.0116 1.2647 -1.7613
H -0.4647 1.7396 0.7287
F 1.8651 -2.1344 -1.8847
H 1.6565 1.0276 3.3892
N -0.4268 0.7650 0.9721
C 1.3519 -0.9024 -1.9607
F 1.6641 -0.4155 -3.1722
H -2.1612 -0.3957 0.8147
H -0.5425 -1.5894 -2.4953
C -0.1374 -0.9083 -1.7503
H -1.2219 -2.1896 -0.3710
H 0.9818 2.3394 2.3997
C 0.0160 0.3992 2.2054

**CC(=O)N[C@@H]1C[C@H](C(N)=O)CO1, C7H12N2O3**

Rotational constants (GHz): 1.696, 0.645, 0.535

24
C7H12N2O3
H 2.1457 1.0866 -0.9072
C 1.7305 -0.9205 -0.1650
H -0.5493 -1.4944 -1.2544
H 2.8008 -0.9506 0.0230
H 0.5276 0.5149 -1.2968
O 2.3663 -2.6544 -1.6883
C 1.4679 -1.9657 -1.2363
C -1.6529 0.9709 0.2165
C 0.9815 -1.1665 1.1455
N -0.5720 1.6424 0.6861
C 1.3024 0.5094 -0.5372
H -3.5384 1.1594 1.1607
H 1.5226 -1.8227 1.8218
C 0.7796 1.1098 0.7789
C -2.9777 1.6707 0.3801
H -0.0182 -1.5619 0.9702
N 0.1795 -2.0775 -1.6359
O -1.5824 -0.1327 -0.3066
H -2.8782 2.7208 0.6440
H -0.7572 2.4776 1.2115
H -0.0313 -2.7609 -2.3389
H 1.3860 1.9524 1.1059
O 0.9020 0.1158 1.7701
H -3.5347 1.5770 -0.5477

**CC(=O)N[C@@H]1C[C@@H](C2CC2)CO1, C9H15NO2**

Rotational constants (GHz): 1.779, 0.476, 0.430

27
C9H15NO2
H -1.0802 -0.6229 -3.3334
H -1.9265 -2.2324 -3.4129
H -0.0943 0.1305 -1.1697
H 0.9654 -1.7380 -2.4036
H -0.5832 -1.6664 1.2396
H 0.1246 -3.3507 -2.4831
H 0.9810 -1.0273 0.7106
C -1.9838 0.2060 -0.1586
H 2.3860 3.3120 0.9577
C 2.6118 2.7425 1.8570
C -1.1943 -1.6137 -2.9181
H -1.6458 -2.5052 -0.9493
H 0.2552 2.3494 0.9072
H -2.7832 -0.4948 0.0989
N 0.6107 1.4879 1.2841
C -0.7365 -0.5475 -0.5995
H 3.6638 2.4755 1.8711
C -0.0851 -0.8254 0.7528
O 2.1402 0.5216 2.6266
H -2.3584 0.9075 -0.9014
H 2.4081 3.3667 2.7263
C 1.7869 1.4844 1.9659
O -1.6117 0.9446 1.0121
C 0.0333 -2.2827 -2.3618
C -1.0231 -1.7615 -1.4319
C -0.3866 0.4517 1.5200
H -0.4743 0.2883 2.5933